Conformers (computed, gas phase, atoms numbered as in the SMILES, hydrogens last, from a machine-learned potential, ±0.4 kJ/mol):

**CS(=O)(=O)[C@H]1CCC=C[C@H]1Oc1ccccc1**

conformer: shape | relative energy (kJ/mol)
1: C1-S2-C5-C6 -51°; C9-C10-O11-C12 -87°; C10-O11-C12-C13 -63° | 0.00
2: C1-S2-C5-C6 -162°; C9-C10-O11-C12 -85°; C10-O11-C12-C13 9° | 11.83
3: C1-S2-C5-C6 164°; C9-C10-O11-C12 -154°; C10-O11-C12-C13 -6° | 12.64
4: C1-S2-C5-C6 81°; C9-C10-O11-C12 -87°; C10-O11-C12-C13 12° | 13.42

**C1CC[C@H]2[C@H]3CCCC[C@H]3CO[C@@H]2CC1**

1: C3 on C4 equatorial; C6 on C5 axial; C9 on C10 equatorial; C14 on C13 equatorial; C4 on C5 equatorial; C11 on C10 axial | 0.00
2: C3 on C4 equatorial; C6 on C5 axial; C9 on C10 equatorial; C14 on C13 equatorial; C4 on C5 equatorial; C11 on C10 axial | 2.08
3: differs in other angles | 19.57
4: differs in other angles | 22.92
5: differs in other angles | 23.59

**C1CC[C@H]2[C@H]3CCCC[C@@H]3CO[C@H]2CC1**

1: C3 on C4 axial; C6 on C5 equatorial; C9 on C10 equatorial; C14 on C13 equatorial; C4 on C5 equatorial; C11 on C10 equatorial | 0.00
2: differs in other angles | 24.04

**C1CC[C@H]2[C@@H]3CCCC[C@H]3CO[C@H]2CC1**

conformer: shape; relative energy (kJ/mol)
1: differs in other angles; 0.00
2: differs in other angles; 12.13
3: differs in other angles; 20.58
4: differs in other angles; 23.55

**C[Si](C)(C)/C=C/[C@H]1C[C@@H]1CF**

conformer: shape | relative energy (kJ/mol)
1: C1-Si2-C5-C6 -121°; C5-C6-C7-C8 15°; C8-C9-C10-F11 -148° | 0.00
2: C1-Si2-C5-C6 121°; C5-C6-C7-C8 -86°; C8-C9-C10-F11 80° | 1.55
3: C1-Si2-C5-C6 117°; C5-C6-C7-C8 -94°; C8-C9-C10-F11 -153° | 1.79
4: C1-Si2-C5-C6 -121°; C5-C6-C7-C8 11°; C8-C9-C10-F11 -35° | 3.25

**C[Si](C)(C)/C=C\[C@H]1C[C@H]1CF**

1: C1-Si2-C5-C6 178°; C5-C6-C7-C8 150°; C8-C9-C10-F11 149° | 0.00
2: C1-Si2-C5-C6 -68°; C5-C6-C7-C8 160°; C8-C9-C10-F11 -84° | 0.28
3: C1-Si2-C5-C6 173°; C5-C6-C7-C8 161°; C8-C9-C10-F11 15° | 3.19
4: C1-Si2-C5-C6 -88°; C5-C6-C7-C8 65°; C8-C9-C10-F11 151° | 4.68